# Vibrations, computed (isolated molecules, harmonic)

## CC(C)[C@@H]1Cc2c(CCC[C@@H]3[C@H](F)[N@]3B(O)O)ccnc2S1, C15H22BFN2O2S

Vibrational wavenumbers, cm⁻¹: 14, 19, 29, 47, 52, 61, 70, 86, 105, 118, 142, 169, 187, 219, 222, 238, 250, 263, 287, 305, 324, 338, 370, 398, 418, 423, 437, 456, 484, 496, 500, 524, 542, 556, 575, 620, 635, 680, 682, 686, 708, 763, 794, 838, 841, 851, 870, 881, 892, 924, 931, 955, 969, 979, 986, 999, 1020, 1040, 1044, 1061, 1067, 1092, 1105, 1130, 1147, 1152, 1163, 1169, 1186, 1192, 1201, 1210, 1227, 1240, 1261, 1276, 1287, 1293, 1316, 1323, 1326, 1340, 1357, 1365, 1371, 1393, 1397, 1405, 1407, 1424, 1427, 1450, 1474, 1490, 1490, 1498, 1500, 1501, 1504, 1507, 1509, 1518, 1608, 1631, 3001, 3014, 3026, 3027, 3028, 3034, 3041, 3044, 3070, 3091, 3097, 3100, 3106, 3114, 3116, 3120, 3123, 3174, 3174, 3191, 3870, 3895
Zero-point energy: 955.6 kJ/mol
Entropy at 298.15 K (vibrations below 60 cm^-1 counted as 60): 655.1 J/(mol K)
Rotational constants (GHz): 0.290, 0.211, 0.156

## CC(C)[C@@H]1Cc2cc[nH]c2N([C@@H](C)Cl)C[C@H]1C, C14H23ClN2

Vibrational wavenumbers, cm⁻¹: 39, 60, 74, 81, 98, 136, 162, 174, 210, 222, 225, 232, 238, 249, 286, 301, 310, 334, 371, 381, 389, 414, 447, 465, 494, 520, 538, 557, 606, 645, 680, 689, 723, 768, 800, 842, 853, 898, 915, 926, 931, 946, 967, 975, 1006, 1011, 1030, 1070, 1080, 1092, 1108, 1112, 1136, 1146, 1160, 1181, 1197, 1217, 1221, 1242, 1253, 1270, 1300, 1308, 1323, 1336, 1364, 1367, 1383, 1394, 1397, 1405, 1407, 1413, 1420, 1425, 1436, 1448, 1484, 1486, 1493, 1495, 1499, 1504, 1507, 1512, 1514, 1518, 1520, 1536, 1660, 2989, 3004, 3019, 3025, 3030, 3032, 3034, 3054, 3054, 3078, 3097, 3099, 3104, 3106, 3107, 3114, 3130, 3135, 3145, 3163, 3241, 3274, 3640
Zero-point energy: 928.5 kJ/mol
Entropy at 298.15 K (vibrations below 60 cm^-1 counted as 60): 558.5 J/(mol K)
Rotational constants (GHz): 0.683, 0.282, 0.229